Calculated isomers of C8H11NO2S (isolated molecules, 298.15 K, ±0.01 eV):

isomer,ΔH relative to the lowest isomer listed (eV)
C=C[C@H](S/C=C\[C@H]1CO1)C(N)=O,0.000
C=C[C@H](S/C=C/[C@@H]1CO1)C(N)=O,0.006
C=C[C@H](S/C=C\[C@@H]1CO1)C(N)=O,0.022
C=C[C@H](S/C=C/[C@H]1CO1)C(N)=O,0.030